**Bond strengths (calculated, isolated molecules, 298.15 K, from a machine-learned potential, ±2 kJ/mol)**

**CC(=O)OCC=CF**

bond: radicals formed | bond dissociation enthalpy (kJ/mol)
C-O: CC([O])=O + [CH2]C=CF | 307
C-H: CC(=O)O[CH]C=CF + [H] (hydrogen atom) | 355
C-C: [CH3] (methyl radical) + O=[C]OCC=CF | 395
C-H: [CH2]C(=O)OCC=CF + [H] (hydrogen atom) | 413
C-O: C[C]=O (acetyl radical) + [O]CC=CF | 420
C-C: [CH2]OC(C)=O + [CH]=CF | 432
C-H: CC(=O)OC[C]=CF + [H] (hydrogen atom) | 472
C-H: CC(=O)OCC=[C]F + [H] (hydrogen atom) | 473
C-F: [CH]=CCOC(C)=O + [F] (fluorine atom) | 520

**COC(=N)CC(C)(C)C**

C-O: [CH3] (methyl radical) + CC(C)(C)CC(=N)[O] | 328
C-C: [CH2]C(=N)OC + C[C](C)C (tert-butyl radical) | 337
C-C: COC(=N)C[C](C)C + [CH3] (methyl radical) | 364
C-H: COC(=N)[CH]C(C)(C)C + [H] (hydrogen atom) | 394
C-C: CO[C]=N + [CH2]C(C)(C)C | 396
C-O: C[O] (methoxy radical) + CC(C)(C)C[C]=N | 409
N-H: COC(=[N])CC(C)(C)C + [H] (hydrogen atom) | 411
C-H: [CH2]OC(=N)CC(C)(C)C + [H] (hydrogen atom) | 414
C-H: [CH2]C(C)(C)CC(=N)OC + [H] (hydrogen atom) | 430

**O=CC(=O)S**

C-C: [CH]=O (formyl radical) + O=[C]S | 292
C-S: O=[C]C=O + [SH] (sulfanyl radical) | 309
S-H: O=CC(=O)[S] + [H] (hydrogen atom) | 378
C-H: O=[C]C(=O)S + [H] (hydrogen atom) | 384

**ON=CN1CCCC1**

N-O: [OH] (hydroxyl radical) + [N]=CN1CCCC1 | 261
O-H: [O]N=CN1CCCC1 + [H] (hydrogen atom) | 359
C-H: ON=CN1[CH]CCC1 + [H] (hydrogen atom) | 375
C-N: [CH]=NO + C1CC[N]C1 | 383
C-H: ON=CN1C[CH]CC1 + [H] (hydrogen atom) | 410
C-H: ON=[C]N1CCCC1 + [H] (hydrogen atom) | 434

**NCc1csc(CN)n1**

C-N: [CH2]c1nc(CN)cs1 + [NH2] (amino radical) | 303
C-N: [NH2] (amino radical) + [CH2]c1csc(CN)n1 | 310
C-H: N[CH]c1nc(CN)cs1 + [H] (hydrogen atom) | 320
C-H: N[CH]c1csc(CN)n1 + [H] (hydrogen atom) | 335
C-C: NCc1cs[c]n1 + [CH2]N | 402
C-C: [CH2]N + NCc1n[c]cs1 | 414
N-H: [NH]Cc1csc(CN)n1 + [H] (hydrogen atom) | 418
N-H: [NH]Cc1nc(CN)cs1 + [H] (hydrogen atom) | 421
C-H: NCc1[c]sc(CN)n1 + [H] (hydrogen atom) | 494

**CSC(C)(C)CC(=O)O**

C-S: C[S] + C[C](C)CC(=O)O | 291
C-S: [CH3] (methyl radical) + CC(C)([S])CC(=O)O | 307
C-C: CS[C](C)C + [CH2]C(=O)O | 326
C-C: CS[C](C)CC(=O)O + [CH3] (methyl radical) | 341
C-C: [CH2]C(C)(C)SC + O=[C]O | 380
C-H: CSC(C)(C)[CH]C(=O)O + [H] (hydrogen atom) | 389
C-H: [CH2]SC(C)(C)CC(=O)O + [H] (hydrogen atom) | 392
C-H: [CH2]C(C)(CC(=O)O)SC + [H] (hydrogen atom) | 424
O-H: CSC(C)(C)CC([O])=O + [H] (hydrogen atom) | 431
C-O: CSC(C)(C)C[C]=O + [OH] (hydroxyl radical) | 456

**CC(O)C(C)O**

C-C: C[CH]O + C[CH]O | 354
C-C: [CH3] (methyl radical) + CC(O)[CH]O | 369
C-H: C[C](O)C(C)O + [H] (hydrogen atom) | 391
C-O: C[CH]C(C)O + [OH] (hydroxyl radical) | 407
C-H: [CH2]C(O)C(C)O + [H] (hydrogen atom) | 428
O-H: CC([O])C(C)O + [H] (hydrogen atom) | 443

**NCN1CCN(O)CC1**

N-O: NCN1CC[N]CC1 + [OH] (hydroxyl radical) | 266
O-H: NCN1CCN([O])CC1 + [H] (hydrogen atom) | 314
C-N: [CH2]N + ON1CC[N]CC1 | 321
C-N: [NH2] (amino radical) + [CH2]N1CCN(O)CC1 | 338
C-H: N[CH]N1CCN(O)CC1 + [H] (hydrogen atom) | 386
C-H: NCN1[CH]CN(O)CC1 + [H] (hydrogen atom) | 389
C-H: NCN1C[CH]N(O)CC1 + [H] (hydrogen atom) | 404
N-H: [NH]CN1CCN(O)CC1 + [H] (hydrogen atom) | 421